Distorted molecules, computed positions (Å) and forces (meV/Å, ±9). Atoms in the order of the SMILES, hydrogens last

CC(=O)[C@H](C=O)/C=C/C(N)=O:

Energy above the relaxed shape: 330 meV

atom x y z Fx Fy Fz
C1 -2.057 -1.143 1.678 525 2023 2721
C2 -1.635 -0.401 0.471 -360 -379 -2522
O3 -1.928 -0.778 -0.676 382 426 1733
C4 -0.827 0.864 0.633 125 859 1478
C5 -1.334 1.985 -0.295 451 -2422 -1622
O6 -1.678 3.056 0.048 -495 1846 952
C7 0.638 0.644 0.356 -142 -1076 -1465
C8 1.093 -0.152 -0.644 -1471 532 740
C9 2.532 -0.272 -0.883 1308 539 408
N10 2.881 -1.048 -1.921 65 -703 -943
O11 3.388 0.295 -0.213 -485 -28 52
H12 -2.757 -0.440 2.285 1119 -1102 -913
H13 -1.162 -1.337 2.374 -1287 182 -1077
H14 -2.592 -2.017 1.445 -448 -1115 -339
H15 -0.917 1.245 1.681 -38 -274 -786
H16 -1.355 1.681 -1.381 91 84 618
H17 1.346 1.195 0.927 444 318 420
H18 0.361 -0.684 -1.271 522 161 273
H19 3.856 -1.133 -2.189 -500 99 260
H20 2.176 -1.491 -2.484 197 32 10

O=P(O)(O)O[P@](=O)(O)OCCCl:

Energy above the relaxed shape: 6016 meV

atom x y z Fx Fy Fz
O1 2.653 0.601 -0.460 -1554 1340 1270
P2 1.533 0.242 -1.380 8143 -1882 3730
O3 1.498 -1.252 -1.554 1679 -243 -4784
O4 2.022 0.662 -2.679 -280 2220 -9217
O5 0.222 0.727 -1.073 -6689 4402 3532
P6 -0.142 1.592 0.455 -6462 -4138 89
O7 -1.658 1.993 0.334 5984 -631 334
O8 0.982 2.477 0.954 3480 -976 -1975
O9 -0.028 0.129 1.410 -1454 4656 -1557
C10 -1.369 -0.229 1.840 5252 -8284 -4006
C11 -1.863 -1.469 0.573 360 1204 7398
Cl12 -0.642 -2.591 0.641 1873 -1929 -532
H13 1.099 -1.666 -0.900 -2942 -3612 4825
H14 1.485 0.551 -3.562 1577 243 2876
H15 1.971 2.008 0.572 -2591 601 730
H16 -1.060 -1.018 2.477 -586 -72 1779
H17 -2.100 0.354 2.066 -3824 4334 1256
H18 -2.745 -1.869 0.959 -1524 -522 38
H19 -1.894 -0.873 -0.170 -440 3290 -5789

C/N=C(\CCO)Cc1ccc(C#N)cc1:

Energy above the relaxed shape: 2295 meV

atom x y z Fx Fy Fz
C1 -1.991 -1.751 -2.203 2076 1473 -1139
N2 -1.374 -1.710 -0.880 -8104 -4622 -1427
C3 -0.328 -1.226 -0.727 9843 5193 2532
C4 0.571 -0.478 -1.727 583 -1191 -435
C5 1.705 -1.424 -2.181 -158 1411 -2694
O6 1.218 -2.619 -2.787 317 691 -542
C7 0.349 -1.168 0.717 -1333 2010 -1981
C8 0.142 0.274 1.282 -189 -6424 -2222
C9 1.204 0.918 1.631 2475 6489 3341
C10 1.005 2.217 2.286 4620 -348 -1083
C11 -0.237 2.761 2.453 1620 912 1011
C12 -0.372 4.051 3.033 -369 1049 491
N13 -0.524 5.095 3.521 144 -494 -276
C14 -1.280 1.971 2.191 -2751 -3203 -1955
C15 -1.073 0.689 1.581 -6138 1966 640
H16 -1.232 -2.018 -3.029 -1245 182 1282
H17 -2.322 -0.729 -2.414 -136 -118 -196
H18 -2.833 -2.373 -2.221 -926 -1010 59
H19 0.101 -0.161 -2.632 -819 -79 -532
H20 1.024 0.441 -1.374 16 -2 816
H21 2.296 -0.847 -2.999 -870 -1193 1329
H22 2.377 -1.702 -1.429 1006 -89 1402
H23 0.710 -3.074 -2.130 -380 -459 479
H24 -0.208 -1.825 1.296 -853 -1298 1212
H25 1.391 -1.435 0.731 351 -27 -227
H26 2.196 0.601 1.548 1157 -632 -349
H27 1.973 2.858 2.544 -2296 -1503 -477
H28 -2.308 2.274 2.311 6 235 251
H29 -2.054 0.098 1.283 2356 1083 695

CC(=O)N/C=C/C=C/C#N:

Energy above the relaxed shape: 7880 meV

atom x y z Fx Fy Fz
C1 0.473 3.664 0.801 -3250 4000 3042
C2 0.912 2.312 0.575 8361 -4656 -1670
O3 2.281 1.879 0.563 -7202 2937 510
N4 0.045 1.345 0.180 -6107 2021 256
C5 0.125 0.049 -0.116 17795 8391 3006
C6 -0.514 -0.922 -0.235 -9103 -12996 -4503
C7 -0.102 -2.345 -0.828 1714 5010 3593
C8 -0.908 -3.319 -0.979 -7245 -609 163
C9 -0.836 -4.641 -1.212 9529 -11439 -1369
N10 -0.058 -5.740 -1.316 -6585 7833 614
H11 0.583 3.975 1.965 -194 -1197 -2366
H12 -0.733 3.846 0.628 3072 -713 186
H13 0.996 4.570 0.375 -185 -1713 -265
H14 -1.005 1.486 0.160 1554 1496 404
H15 1.422 -0.117 0.029 -3290 108 -909
H16 -1.556 -0.740 -0.382 -1339 -455 264
H17 0.838 -2.693 -0.536 2292 281 -610
H18 -2.002 -3.280 -0.777 184 1700 -349

COC(=O)C[C@H](C=O)[Si](C)(C)C:

Energy above the relaxed shape: 402 meV

atom x y z Fx Fy Fz
C1 3.178 3.295 -0.994 1449 -927 -784
O2 2.493 2.054 -1.179 -779 -342 728
C3 1.473 1.851 -0.309 -537 3229 1213
O4 1.140 2.739 0.515 828 -2677 -1988
C5 0.753 0.555 -0.558 767 5 -661
C6 -0.245 0.258 0.506 -116 -505 1754
C7 0.423 0.062 1.845 903 -630 -110
O8 1.580 -0.300 1.990 -452 240 -330
Si9 -1.312 -1.292 0.137 798 668 -702
C10 -0.134 -2.690 -0.200 -757 -719 -196
C11 -2.308 -0.878 -1.382 314 1239 1184
C12 -2.407 -1.665 1.552 -1187 167 901
H13 3.983 3.248 -1.748 -348 142 429
H14 2.566 4.135 -1.189 -800 689 -63
H15 3.613 3.351 -0.008 -41 31 264
H16 0.217 0.643 -1.513 462 25 11
H17 1.562 -0.199 -0.661 -747 174 57
H18 -0.913 1.095 0.690 -259 234 -339
H19 -0.169 0.185 2.758 -456 202 -20
H20 0.538 -2.863 0.634 68 -53 161
H21 0.474 -2.533 -1.095 -206 -87 77
H22 -0.778 -3.601 -0.331 757 574 -22
H23 -2.946 -0.011 -1.183 71 -82 -24
H24 -1.711 -0.658 -2.233 614 202 -709
H25 -2.929 -1.677 -1.626 -1187 -1469 -491
H26 -3.011 -0.776 1.867 342 -631 -455
H27 -1.823 -1.911 2.449 -166 -304 -246
H28 -3.126 -2.489 1.304 666 605 363

C#CC/C=C/C=C/C:

Energy above the relaxed shape: 641 meV

atom x y z Fx Fy Fz
C1 3.547 -1.248 0.522 69 25 -21
C2 2.485 -1.661 0.912 -497 189 -80
C3 1.191 -2.153 1.377 -1425 -135 210
C4 -0.103 -1.378 0.962 8917 4380 -3853
C5 0.075 -0.238 0.159 -1698 -2133 1630
C6 -1.096 0.516 -0.250 111 103 -86
C7 -1.044 1.613 -1.016 -33 73 -46
C8 -2.237 2.400 -1.447 -7 -2 -13
H9 4.487 -0.889 0.183 -1 -21 14
H10 1.200 -2.196 2.468 117 -63 16
H11 1.065 -3.185 1.040 115 -42 44
H12 -0.954 -1.692 1.259 -5728 -2103 1989
H13 1.042 0.119 -0.178 34 -301 204
H14 -2.062 0.154 0.092 23 17 -12
H15 -0.073 1.964 -1.352 -1 -3 4
H16 -3.155 1.964 -1.056 5 3 3
H17 -2.312 2.435 -2.535 1 6 -1
H18 -2.173 3.432 -1.100 -1 11 0